Calculated forces (±0.009 eV/Å), one bond to hydrogen stretched or pressed. Atoms in the order of the SMILES, hydrogens last

molecule                  bond     relaxed length (Å)  length (Å)  force on H, away from its neighbour (eV/Å)  energy above the relaxed shape (eV)
C=CC/C=C(\O)C[Si](C)(C)C  C11–H28  1.092               0.960       6.292                                       0.360